## Enthalpies of isomers (computed, gas phase, 298.15 K, machine-learned potential, ±0.013 eV)

### C8H8F3NO2

| isomer | relative enthalpy (eV) |
| --- | --- |
| NC(=O)[C@@H]1C=C[C@@H](OC(F)(F)F)C=C1 | 0.019 |
| NC(=O)[C@@H]1C=C[C@H](OC(F)(F)F)C=C1 | 0.000 |

### C14H18F3N5O2

| isomer | relative enthalpy (eV) |
| --- | --- |
| C[C@]1(F)CNCN[C@@H]1/N=C(\c1ccc(CO)c(C(N)=O)n1)C(F)F | 0.133 |
| C[C@]1(F)CNCN[C@H]1/N=C(/c1ccc(CO)c(C(N)=O)n1)C(F)F | 0.128 |
| C[C@]1(F)CNCN[C@@H]1/N=C(/c1ccc(CO)c(C(N)=O)n1)C(F)F | 0.076 |
| C[C@]1(F)CNCN[C@H]1/N=C(\c1ccc(CO)c(C(N)=O)n1)C(F)F | 0.000 |